Calculated bond dissociation enthalpy by substituent (gas phase, 298.15 K, ±0.02 eV)

substituent,molecule,product,bond dissociation enthalpy (eV)
H,CNC(=O)C(N)c1ccccc1,CNC(=O)[CH]c1ccccc1 + [NH2],3.292
cyano,N#CCNC(=O)C(N)c1ccccc1,N#CCNC(=O)[CH]c1ccccc1 + [NH2],3.306
ethyl,CCCNC(=O)C(N)c1ccccc1,CCCNC(=O)[CH]c1ccccc1 + [NH2],3.292
formyl,NC(C(=O)NCC=O)c1ccccc1,[NH2] + O=CCNC(=O)[CH]c1ccccc1,3.271
vinyl,C=CCNC(=O)C(N)c1ccccc1,C=CCNC(=O)[CH]c1ccccc1 + [NH2],3.204
nitro,NC(C(=O)NC[N+](=O)[O-])c1ccccc1,[NH2] + O=C([CH]c1ccccc1)NC[N+](=O)[O-],3.286
methoxy,COCNC(=O)C(N)c1ccccc1,COCNC(=O)[CH]c1ccccc1 + [NH2],3.195
acetyl,CC(=O)CNC(=O)C(N)c1ccccc1,CC(=O)CNC(=O)[CH]c1ccccc1 + [NH2],3.140